Calculated reaction thermochemistry (gas phase, 298.15 K, machine-learned potential, ±0.03 eV):

reaction,type,reaction enthalpy (eV),ΔG (eV)
CC(=O)OCNC(=O)CC#N + O -> CC(=O)O + N#CCC(=O)NCO,hydrolysis of the C(=O)-O bond,0.089,0.026
CC(=O)OCNC(=O)CC#N + O -> CC(=O)OCNC(=O)CC(N)=O,addition of water to the C≡N bond,-0.908,-0.397